## Electron affinities of radicals (calculated, gas phase, 298.15 K, from a machine-learned potential, ±0.5 kcal/mol)

{"radical": "[NH]c1cccc(N)n1", "anion": "[NH-]c1cccc(N)n1", "electron_affinity_kcal_per_mol": 43.4}
{"radical": "[NH]c1cccc(O)n1", "anion": "[NH-]c1cccc(O)n1", "electron_affinity_kcal_per_mol": 48.0}
{"radical": "[NH]c1cccc(S)n1", "anion": "[NH-]c1cccc(S)n1", "electron_affinity_kcal_per_mol": 51.5}
{"radical": "Nc1cccc([O])n1", "anion": "Nc1cccc([O-])n1", "electron_affinity_kcal_per_mol": 57.2}
{"radical": "Nc1cccc([S])n1", "anion": "Nc1cccc([S-])n1", "electron_affinity_kcal_per_mol": 57.2}
{"radical": "Oc1cccc([S])n1", "anion": "Oc1cccc([S-])n1", "electron_affinity_kcal_per_mol": 61.6}
{"radical": "[O]c1cccc(O)n1", "anion": "[O-]c1cccc(O)n1", "electron_affinity_kcal_per_mol": 62.5}
{"radical": "[O]c1cccc(S)n1", "anion": "[O-]c1cccc(S)n1", "electron_affinity_kcal_per_mol": 66.4}
{"radical": "[O]c1cccc(Br)n1", "anion": "[O-]c1cccc(Br)n1", "electron_affinity_kcal_per_mol": 72.3}
{"radical": "[O]c1cccc(C=O)n1", "anion": "O=Cc1cccc([O-])n1", "electron_affinity_kcal_per_mol": 72.6}